# Electron affinities of radicals (computed, gas phase, 298.15 K, machine-learned potential, ±0.02 eV)

radical: anion | electron affinity (eV)
- O=C1C=CC=C[C]1B(O)O: O=c1cccc[c-]1B(O)O | 2.845
- [CH2]S(=O)(=O)c1cocc1Cc1ccccc1: [CH2-]S(=O)(=O)c1cocc1Cc1ccccc1 | 2.392